Calculated conformers of c1csc(CNc2ncc(CO[C@]34CCCC[C@@H]3CCC4)o2)n1 (gas phase, atoms numbered as in the SMILES, hydrogens last, machine-learned potential, ±0.4 kJ/mol):

conformer: shape | energy above the lowest (kJ/mol)
1: S3-C4-C5-N6 -81°; C4-C5-N6-C7 77°; C5-N6-C7-N8 18°; C9-C10-C11-O12 -107°; C10-C11-O12-C13 -157°; O12 on C13 axial; C21 on C13 equatorial; C19 on C18 equatorial | 0.00
2: S3-C4-C5-N6 131°; C4-C5-N6-C7 -67°; C5-N6-C7-N8 -27°; C9-C10-C11-O12 117°; C10-C11-O12-C13 -65°; O12 on C13 axial; C21 on C13 equatorial; C19 on C18 equatorial | 1.15
3: S3-C4-C5-N6 82°; C4-C5-N6-C7 -76°; C5-N6-C7-N8 -17°; C9-C10-C11-O12 9°; C10-C11-O12-C13 -160°; O12 on C13 axial; C21 on C13 equatorial; C19 on C18 equatorial | 4.81
4: S3-C4-C5-N6 -136°; C4-C5-N6-C7 75°; C5-N6-C7-N8 20°; C9-C10-C11-O12 98°; C10-C11-O12-C13 120°; O12 on C13 axial; C21 on C13 equatorial; C19 on C18 equatorial | 6.35
5: S3-C4-C5-N6 153°; C4-C5-N6-C7 171°; C5-N6-C7-N8 -159°; C9-C10-C11-O12 108°; C10-C11-O12-C13 148°; O12 on C13 axial; C21 on C13 equatorial; C19 on C18 equatorial | 9.08